# Reaction thermochemistry, computed (gas phase, 298.15 K, machine-learned potential, ±3 kJ/mol)

{"reaction": "CN(C)c1coc(S)n1 + chlorine, ClCl -> CN(C)c1nc(S)oc1Cl + hydrogen chloride, Cl", "type": "chlorination of the aromatic ring", "heat_of_reaction_kj_per_mol": -96, "delta_g_kj_per_mol": -95}